## Reaction enthalpies from bond strengths (computed, isolated molecules, 298.15 K, bond dissociation enthalpies in kcal/mol, ±0.5 kcal/mol)

[N-]=[N+]=NCCCBr + chloromethane (CCl) → methane (C) + [N-]=[N+]=NCCC(Cl)Br: ΔH -2.2 kcal/mol
  broken: H-C in [N-]=[N+]=NCCCBr 99.5, C-Cl in chloromethane (CCl) 83.6
  formed: H-C in methane (C) 104.7, C-Cl in [N-]=[N+]=NCCC(Cl)Br 80.6